**Electron affinities of radicals (computed, gas phase, 298.15 K, ±2 kJ/mol)**

radical: anion; electron affinity (kJ/mol)
CS(=O)[CH]C(=O)Cl: CS(=O)[CH-]C(=O)Cl; 319
[CH2]S(=O)CC(N)=O: [CH2-]S(=O)CC(N)=O; 216
CS(=O)[CH]C(N)=O: CS(=O)[CH-]C(N)=O; 245
CS(=O)CC([NH])=O: CS(=O)CC([NH-])=O; 326
CSC(=O)[CH]B(O)O: CSC(=O)[CH-]B(O)O; 264
CSC(=O)CB([O])O: CSC(=O)CB([O-])O; 316
CSC(=O)[CH]C(=O)O: CSC(=O)[CH-]C(=O)O; 317
CSC(=O)CC([O])=O: CSC(=O)CC(=O)[O-]; 371
CSC(=O)[CH]C(C)(C)C: CSC(=O)[CH-]C(C)(C)C; 197
CSC(=O)[CH]C1CCC1: CSC(=O)[CH-]C1CCC1; 195
CSC(=O)[CH]CC(=O)O: CSC(=O)[CH-]CC(=O)O; 276
CSC(=O)C[CH]C(=O)O: CSC(=O)C[CH-]C(=O)O; 213
CSC(=O)CCC([O])=O: CSC(=O)CCC(=O)[O-]; 349
CSC(=O)[CH]CC(C)=O: CSC(=O)[CH-]CC(C)=O; 229
CSC(=O)C[CH]C(C)=O: CSC(=O)C[CH-]C(C)=O; 211
[CH2]C(=O)CCC(=O)SC: [CH2-]C(=O)CCC(=O)SC; 198